## Electron affinities of radicals, computed (isolated molecules, 298.15 K, from a machine-learned potential, ±0.5 kcal/mol)

radical: anion; electron affinity (kcal/mol)
CC(C)(C)C1CCCC([N]O)N1: CC(C)(C)C1CCCC([N-]O)N1; 13.4
CC(C)(C)C1CCCC(N[O])N1: CC(C)(C)C1CCCC(N[O-])N1; 18.4
CC(C)(C)C1CCCC(NO)[N]1: CC(C)(C)C1CCCC(NO)[N-]1; 38.9